**Conformers, calculated (isolated molecules, atoms numbered as in the SMILES, hydrogens last, from a machine-learned potential, ±0.004 eV)**

CC(C)(C)[C@@H]1C=C1CF

{"conformer": "1", "shape": "C1-C2-C5-C6 150°; C6-C7-C8-F9 0°", "delta_e_ev": 0.000}
{"conformer": "2", "shape": "C1-C2-C5-C6 30°; C6-C7-C8-F9 -140°", "delta_e_ev": 0.008}
{"conformer": "3", "shape": "C1-C2-C5-C6 -90°; C6-C7-C8-F9 143°", "delta_e_ev": 0.031}

CC(C)CC(=O)OC(=O)CCC#N

{"conformer": "1", "shape": "C1-C2-C4-C5 -168°; C2-C4-C5-O6 9°; C4-C5-O7-C8 152°; C5-O7-C8-O9 -27°; O7-C8-C10-C11 173°", "delta_e_ev": 0.000}
{"conformer": "2", "shape": "C1-C2-C4-C5 -67°; C2-C4-C5-O6 -17°; C4-C5-O7-C8 172°; C5-O7-C8-O9 125°; O7-C8-C10-C11 132°", "delta_e_ev": 0.016}
{"conformer": "3", "shape": "C1-C2-C4-C5 -173°; C2-C4-C5-O6 30°; C4-C5-O7-C8 -48°; C5-O7-C8-O9 -11°; O7-C8-C10-C11 -161°", "delta_e_ev": 0.016}
{"conformer": "4", "shape": "C1-C2-C4-C5 -169°; C2-C4-C5-O6 16°; C4-C5-O7-C8 -167°; C5-O7-C8-O9 -147°; O7-C8-C10-C11 152°", "delta_e_ev": 0.025}
{"conformer": "5", "shape": "C1-C2-C4-C5 -169°; C2-C4-C5-O6 15°; C4-C5-O7-C8 174°; C5-O7-C8-O9 148°; O7-C8-C10-C11 -155°", "delta_e_ev": 0.027}